**Geometry (calculated, gas phase, Å, at the energy minimum)**

CC[C@@H]1[C@@H]2CC[C@H](S(=O)(=O)c3cccnc3)[C@@H]2[C@]1(N)[C@@H](O)C#N, C16H21N3O3S:

44
CC[C@@H]1[C@@H]2CC[C@H](S(=O)(=O)c3cccnc3)[C@@H]2[C@]1(N)[C@@H](O)C#N C16H21N3O3S
C -0.985 -1.467 -2.551
C -1.268 -0.013 -0.186
H 0.547 3.673 2.233
C -0.517 -2.777 -2.506
H 0.332 -3.028 -1.884
H -1.392 -2.218 -0.023
H -2.398 -1.299 1.084
H -2.400 -0.119 -3.450
C 2.715 -0.586 2.936
H 0.635 -1.535 1.194
H -1.796 1.565 1.140
H -0.639 3.775 1.121
H 2.197 -0.212 0.873
H 1.597 1.576 -0.629
N 3.174 3.863 0.834
C 0.967 1.036 2.147
H 3.649 -1.089 2.689
H -0.496 -1.979 2.469
C 2.306 3.244 0.388
C -1.419 -1.327 0.602
C -0.885 1.014 0.921
S -0.193 -0.218 -1.595
C -2.623 -2.161 -4.122
C 0.333 1.997 1.101
O 0.412 3.244 -0.975
C -2.099 -3.445 -4.003
C -0.335 0.182 2.117
H 0.084 2.652 -1.664
N -0.211 3.154 1.802
N -1.064 -3.761 -3.221
C 1.174 2.435 -0.106
O 1.085 -0.726 -1.183
H -2.526 -4.262 -4.570
C 2.276 0.342 1.809
O -0.259 0.989 -2.383
H 3.047 1.099 1.657
H 2.871 -0.022 3.856
C -0.315 -1.276 1.657
H -0.933 0.301 3.018
H -2.202 0.287 -0.664
H -3.452 -1.972 -4.788
C -2.052 -1.140 -3.380
H 1.967 -1.351 3.140
H 1.089 1.556 3.098

Rotational constants (GHz): 0.481, 0.168, 0.150

CC[C@@H]1[C@@H]2CC[C@H](S(=O)(=O)c3cccnc3)[C@H]2[C@@]1(N)[C@@H](O)C#N, C16H21N3O3S:

44
CC[C@@H]1[C@@H]2CC[C@H](S(=O)(=O)c3cccnc3)[C@H]2[C@@]1(N)[C@@H](O)C#N C16H21N3O3S
C -3.530 0.500 2.937
C 2.007 -1.624 -1.452
H 1.250 -3.365 -0.317
C -2.812 -0.341 3.780
H 0.047 2.020 -3.092
H 3.018 -1.853 -1.785
H 0.265 3.563 0.105
H 1.070 -1.191 1.665
S -0.797 -2.447 1.026
H 2.310 1.683 -4.090
C 0.662 -1.475 0.696
H -2.673 -0.563 -0.012
C 1.774 -0.200 -0.988
H 2.569 -2.514 0.464
H 1.088 0.811 -5.014
C -2.683 -0.483 1.067
C 0.346 1.741 2.101
O -0.441 -3.476 1.959
H -1.356 -1.943 3.818
C -1.955 -1.274 3.218
C 1.667 -2.378 -0.129
C 1.046 1.993 0.818
H -0.275 -0.667 -1.012
C 0.448 -0.316 -0.269
H -1.584 1.720 0.232
C 0.337 1.243 -0.317
N -0.927 1.917 -0.516
H 2.142 -0.061 -3.903
C 1.589 0.867 -4.049
H -2.906 -0.243 4.851
H -4.178 1.261 3.351
C 1.287 1.157 -1.575
C 0.589 1.087 -2.921
H -0.151 0.282 -2.931
N -3.482 0.441 1.602
H 2.043 1.943 -1.599
C -1.890 -1.330 1.833
H -1.360 1.640 -1.386
H 2.553 0.028 -0.254
O -1.380 -2.784 -0.244
N -0.208 1.532 3.095
O 1.108 3.364 0.539
H 2.068 1.635 0.937
H 1.306 -1.903 -2.240

Rotational constants (GHz): 0.350, 0.228, 0.174

CC[C@@H]1[C@@H]2CC[C@H](S(=O)(=O)c3cccnc3)[C@H]2[C@]1(N)[C@@H](O)C#N, C16H21N3O3S:

44
CC[C@@H]1[C@@H]2CC[C@H](S(=O)(=O)c3cccnc3)[C@H]2[C@]1(N)[C@@H](O)C#N C16H21N3O3S
C 1.544 0.876 -0.537
C -0.626 1.770 -0.771
H 2.663 -2.252 -1.189
C 0.593 -0.039 0.192
C -3.904 -1.140 -1.253
H 1.543 0.572 -1.585
H -3.977 1.864 0.318
H 0.507 0.331 1.219
C -5.047 -0.950 -2.014
H -1.354 2.312 -0.169
H 3.798 -0.142 1.973
H 0.883 2.611 0.589
C 2.957 -2.757 1.515
C 4.081 1.863 1.249
H -0.202 -2.509 1.320
C 1.698 -1.124 0.194
C -5.732 0.257 -1.898
H 1.103 -2.659 -0.975
H -6.627 0.431 -2.480
H 3.521 2.650 0.742
H 4.439 2.261 2.197
C -3.511 -0.102 -0.415
H 4.950 1.624 0.635
H 1.185 2.987 -1.115
H -0.826 -0.358 -1.422
O 0.645 -2.979 1.357
H -3.340 -2.061 -1.284
H 3.560 -0.112 -0.527
H -5.409 -1.720 -2.679
N 3.997 -3.262 1.528
C -0.723 0.224 -0.505
H -0.846 1.967 -1.819
C -4.264 1.067 -0.355
C 0.840 2.217 -0.427
S -2.058 -0.257 0.562
C 2.714 0.084 0.134
C 1.680 -2.028 1.433
H 2.379 0.878 2.116
H 1.592 -1.415 2.336
N 1.735 -1.869 -1.047
C 3.216 0.627 1.460
N -5.364 1.252 -1.087
O -1.871 -1.662 0.837
O -2.143 0.672 1.651

Rotational constants (GHz): 0.497, 0.147, 0.128

CC[C@@H]1[C@@H]2CCC[C@@H]2CCCN1Cc1onnc1C, C15H25N3O:

44
CC[C@@H]1[C@@H]2CCC[C@@H]2CCCN1Cc1onnc1C C15H25N3O
C 1.711 1.598 1.012
H -1.621 -0.738 -2.099
H 0.549 2.715 -0.423
C -1.776 -0.853 2.694
H 3.602 0.702 0.617
H -1.636 0.963 -2.521
C -2.265 1.343 1.405
O -2.791 2.525 1.754
H 2.639 -1.771 1.650
C 0.381 1.998 0.396
C -2.243 0.544 2.502
H -2.578 -1.474 3.088
H 0.276 0.539 -4.131
H -0.947 -0.888 3.400
H 2.233 2.517 1.288
N -2.778 1.287 3.533
C 0.099 0.379 -1.390
H -1.435 -1.268 1.749
C 1.006 -0.840 -1.195
H -0.029 -2.766 -1.499
N -3.106 2.434 3.138
H -2.122 2.073 -0.563
N -0.409 0.862 -0.082
H 0.538 -3.325 1.084
H -2.396 0.336 -0.435
C 1.783 -1.512 1.026
H -0.707 -1.746 -0.238
C 2.629 0.767 0.122
H 1.516 1.061 1.941
H 0.103 -1.187 -3.818
H -1.223 -0.291 -4.541
C -0.422 -0.234 -3.806
C -1.833 1.165 -0.013
H 1.861 -3.361 -0.079
H 3.038 -1.159 -0.636
C 2.175 -0.660 -0.183
C 1.108 -2.718 0.381
C -0.990 0.090 -2.428
C 0.228 -2.077 -0.695
H 1.057 -0.983 1.644
H 0.711 1.183 -1.822
H 1.449 -1.055 -2.169
H 2.809 1.299 -0.817
H -0.195 2.524 1.158

Rotational constants (GHz): 0.553, 0.275, 0.250

CC[C@@H]1[C@H]2CCC[C@H]2CCCN1Cc1onnc1C, C15H25N3O:

44
CC[C@@H]1[C@H]2CCC[C@H]2CCCN1Cc1onnc1C C15H25N3O
C -2.016 0.457 -1.340
H -2.832 0.051 -0.744
H 2.947 0.275 -1.100
H 3.004 1.392 1.098
H -0.242 1.991 0.196
H 0.929 -0.685 -2.039
C 0.342 0.237 -1.978
H -0.190 -0.247 -4.061
H -1.464 -0.224 1.871
H 1.493 -1.237 0.086
N 1.073 0.654 1.021
H 0.802 2.339 -1.791
C 2.117 1.507 0.470
C -1.341 0.819 1.572
H -2.147 1.543 -1.388
C -1.042 1.683 2.788
C -0.575 0.328 -3.220
C -1.955 -0.118 -2.749
C -0.378 -3.494 0.584
C 1.489 -0.736 1.064
C -0.268 0.935 0.482
H -0.972 2.734 2.504
C 1.335 1.400 -1.969
C 2.496 1.266 -0.989
C 0.671 -1.574 1.982
H 1.743 1.477 -2.980
H -0.202 -4.552 0.771
C -0.074 -2.694 1.798
N -0.228 -2.190 3.903
N -0.604 -3.014 3.033
H -2.760 0.227 -3.396
O 0.611 -1.233 3.274
H -0.672 -0.931 -0.469
H 3.277 1.985 -1.249
H 2.520 -0.748 1.426
H -2.008 -1.208 -2.701
H -0.100 1.393 3.246
H -1.831 1.589 3.533
H 0.250 -3.184 -0.249
H -1.421 -3.375 0.291
C -0.634 0.123 -0.763
H -2.293 1.126 1.138
H 1.780 2.540 0.586
H -0.631 1.372 -3.540

Rotational constants (GHz): 0.553, 0.293, 0.263

CC[C@@H]1[C@@H]2CCN(C=O)[C@@H]2O[C@]2(B(O)O)N[C@@H](NC)C[C@H]12, C13H24BN3O4:

45
CC[C@@H]1[C@@H]2CCN(C=O)[C@@H]2O[C@]2(B(O)O)N[C@@H](NC)C[C@H]12 C13H24BN3O4
H 2.185 -2.388 -0.809
C 0.730 0.603 1.640
H 0.807 0.570 2.726
C 0.101 -1.666 -0.781
H -0.227 -2.634 -1.173
H 2.009 -0.636 -0.637
N 0.300 -0.662 -2.863
H 1.124 5.029 2.647
B -2.655 0.931 -0.290
C -0.062 0.058 -3.945
O -3.063 1.136 -1.560
H -1.449 -1.930 0.612
O -3.623 0.823 0.661
C 0.871 4.383 1.810
C 1.594 -1.524 -1.107
H 1.626 0.133 1.247
N 0.939 2.991 2.235
C -0.497 -0.597 -1.675
C 0.285 -3.892 1.324
C 1.580 -1.338 -2.631
C 0.646 2.062 1.173
C -0.425 -1.537 0.653
C -1.090 0.889 0.085
H -0.844 2.909 -0.026
H -0.077 -2.237 2.646
C -0.558 -0.088 1.146
H 0.660 0.010 -4.772
H -0.112 4.683 1.430
H -3.258 0.787 1.546
H -0.748 -4.236 1.258
H 0.770 -4.114 0.373
H 0.785 -4.478 2.092
H 1.382 -2.078 1.696
H 1.372 2.255 0.378
O -1.099 0.697 -4.016
H -1.270 -0.107 1.977
C 0.341 -2.405 1.650
H 2.413 -0.737 -2.991
O -0.306 0.691 -1.120
N -0.731 2.162 0.648
H 1.597 -2.303 -3.141
H -1.551 -0.765 -1.908
H 1.608 4.548 1.025
H 0.273 2.836 2.984
H -2.354 1.168 -2.217

Rotational constants (GHz): 0.343, 0.276, 0.228